Distorted molecules, computed positions (Å) and forces (eV/Å, ±0.009). Atoms in the order of the SMILES, hydrogens last

**CC(=O)CCC(=O)/C=C\[C@H]1CO1**

Energy above the relaxed shape: 0.34 eV

atom x y z Fx Fy Fz
C1 2.15 -1.38 -2.87 0.09 1.10 -0.25
C2 1.17 -0.28 -2.55 0.98 2.48 1.05
O3 1.54 0.92 -2.38 -1.25 -3.41 -0.62
C4 -0.30 -0.71 -2.39 0.94 0.14 0.32
C5 -1.05 0.26 -1.52 -0.15 1.18 -0.36
C6 -0.58 0.24 -0.08 0.07 -0.85 -0.63
O7 0.22 -0.59 0.29 0.38 -0.19 0.13
C8 -1.21 1.19 0.81 -0.71 1.09 1.98
C9 -1.17 1.11 2.19 -0.55 1.17 -2.34
C10 -0.53 0.09 2.98 0.11 0.15 0.49
C11 0.22 0.50 4.18 -0.96 2.23 -0.43
O12 -1.09 -0.01 4.30 0.00 -0.51 0.20
H13 1.73 -2.01 -3.64 0.07 -0.27 -0.20
H14 2.34 -1.97 -1.99 -0.16 -0.27 0.39
H15 3.10 -0.93 -3.17 -0.24 -0.15 -0.13
H16 -0.69 -0.71 -3.40 -0.32 -0.18 -0.23
H17 -0.33 -1.74 -1.98 0.04 0.59 -0.34
H18 -0.95 1.32 -1.89 -0.03 -0.96 0.23
H19 -2.12 0.05 -1.52 -0.04 -0.03 0.00
H20 -1.78 2.00 0.34 0.40 -0.48 0.40
H21 -1.68 1.90 2.74 0.12 -0.29 -0.04
H22 -0.27 -0.81 2.48 0.15 -0.49 0.03
H23 1.02 -0.08 4.50 1.02 -1.03 0.59
H24 0.29 1.59 4.41 0.02 -1.02 -0.26

**N[C@H](CO)C(=O)NCBr**

Energy above the relaxed shape: 0.26 eV

atom x y z Fx Fy Fz
N1 0.92 -1.22 -1.05 1.87 -2.64 1.65
C2 0.12 -1.03 0.17 -0.51 -0.69 -0.25
C3 -1.27 -1.71 0.12 0.01 0.96 -0.81
O4 -1.96 -1.68 1.32 -0.15 1.40 1.15
C5 0.00 0.44 0.50 0.07 0.33 -0.63
O6 -0.94 0.87 1.15 0.06 0.29 0.24
N7 0.98 1.22 -0.04 -1.60 -0.17 1.42
C8 0.93 2.62 0.06 0.02 -0.28 -0.02
Br9 0.03 3.44 -1.49 0.03 0.11 -0.08
H10 0.41 -1.11 -1.87 -1.25 0.44 -1.35
H11 1.27 -2.24 -1.10 -0.65 2.15 0.25
H12 0.62 -1.50 1.01 0.41 -0.05 0.06
H13 -1.86 -1.20 -0.69 0.29 -0.41 0.34
H14 -1.15 -2.76 -0.13 0.07 -0.06 -0.20
H15 -1.97 -0.73 1.65 0.10 -1.49 -0.77
H16 1.59 0.73 -0.64 1.01 -0.38 -0.97
H17 0.34 2.91 0.91 -0.10 0.01 0.11
H18 1.92 3.01 0.10 0.33 0.49 -0.13

**CSC(=O)/C=C/[C@H](O)c1ccc(C#N)cc1**

Energy above the relaxed shape: 2.09 eV

atom x y z Fx Fy Fz
C1 -3.13 3.77 3.00 -2.16 -2.87 -3.93
S2 -2.91 1.92 2.94 0.41 1.12 -1.66
C3 -2.13 1.85 1.27 0.38 2.92 0.05
O4 -1.86 2.88 0.60 -0.94 -2.91 1.82
C5 -1.78 0.48 0.90 -0.16 -2.01 0.68
C6 -1.14 0.24 -0.26 -2.02 -0.71 2.66
C7 -0.87 -1.14 -0.67 0.31 -2.05 -2.13
O8 -1.36 -2.21 0.23 -1.02 5.14 0.66
C9 0.64 -1.25 -0.90 -1.08 -0.41 -2.81
C10 1.49 -1.29 0.14 2.58 0.36 -2.33
C11 2.87 -1.28 -0.12 0.96 -0.48 -2.27
C12 3.37 -1.38 -1.51 -3.93 0.00 3.70
C13 4.74 -1.50 -1.71 2.48 -0.28 -0.76
N14 5.88 -1.64 -1.90 -0.95 0.18 0.22
C15 2.37 -1.45 -2.53 7.69 0.21 -0.53
C16 1.14 -1.30 -2.26 -7.19 -0.09 0.73
H17 -3.53 3.92 3.91 -1.59 0.95 3.07
H18 -2.23 4.18 2.88 3.58 1.55 -0.13
H19 -3.74 4.12 2.12 0.29 -0.59 1.22
H20 -2.07 -0.41 1.61 0.55 1.99 -1.45
H21 -0.96 1.07 -0.87 0.57 0.58 -0.99
H22 -1.37 -1.29 -1.70 0.55 0.11 1.34
H23 -1.04 -3.01 -0.03 1.45 -2.89 -1.32
H24 1.07 -1.15 1.05 -0.82 0.11 3.20
H25 3.59 -1.25 0.69 -0.01 0.04 -0.01
H26 2.85 -1.49 -3.50 -0.74 -0.19 -0.46
H27 0.40 -1.34 -3.13 0.81 0.20 1.42

**CN(C)/C=C/c1cccs1**

Energy above the relaxed shape: 0.44 eV

atom x y z Fx Fy Fz
C1 -0.09 -3.09 0.88 -1.04 -0.94 2.33
N2 -0.68 -2.05 0.18 -0.93 1.64 -2.50
C3 -0.88 -2.37 -1.25 0.35 2.67 1.14
C4 -0.28 -0.73 0.45 0.02 -1.45 0.45
C5 -0.18 0.31 -0.38 0.35 0.40 -0.72
C6 0.24 1.66 0.02 -1.01 -2.21 0.70
C7 0.47 2.70 -0.78 0.12 0.33 -2.22
C8 0.82 3.88 -0.12 0.22 1.11 1.90
C9 0.81 3.75 1.26 -0.82 -2.66 -1.84
S10 0.34 2.08 1.67 0.55 1.32 0.29
H11 -0.69 -4.01 0.81 0.13 0.29 -0.11
H12 -0.10 -2.83 1.95 0.21 -0.17 -0.26
H13 0.90 -3.32 0.61 1.57 -0.26 -0.51
H14 0.04 -2.32 -1.80 0.49 0.07 -0.31
H15 -1.60 -1.66 -1.67 0.12 0.02 -0.06
H16 -1.28 -3.31 -1.36 -0.87 -2.24 -0.01
H17 -0.04 -0.64 1.51 0.01 0.32 0.03
H18 -0.31 0.17 -1.46 -0.06 0.07 0.43
H19 0.38 2.61 -1.87 0.11 0.09 0.35
H20 1.03 4.82 -0.57 0.10 0.18 -0.34
H21 0.98 4.40 2.03 0.41 1.43 1.24

**COCCP(C)(C)=O**

Energy above the relaxed shape: 1.95 eV

atom x y z Fx Fy Fz
C1 -0.38 -3.06 -0.60 -0.12 0.04 0.41
O2 0.15 -1.84 -0.13 3.00 -0.87 -1.08
C3 -0.43 -1.26 0.93 -8.24 0.57 -4.02
C4 -0.15 0.13 1.16 2.36 1.00 1.00
P5 -0.19 1.29 -0.25 -0.22 -0.24 -0.30
C6 1.23 0.91 -1.28 0.02 0.01 0.06
C7 0.21 2.88 0.50 0.02 -0.07 0.10
O8 -1.49 1.26 -0.96 0.09 0.07 0.02
H9 -0.54 -3.76 0.23 0.01 0.03 -0.05
H10 0.33 -3.48 -1.29 0.03 0.08 0.05
H11 -1.34 -2.90 -1.11 -0.06 0.18 0.10
H12 -1.72 -1.08 0.33 2.12 -0.35 1.66
H13 -0.84 -1.84 1.68 0.48 -1.31 1.85
H14 0.86 0.02 1.54 0.60 1.24 0.27
H15 -0.76 0.58 1.94 -0.05 -0.36 -0.04
H16 2.15 0.93 -0.70 0.00 0.00 -0.01
H17 1.09 -0.08 -1.70 0.00 -0.01 -0.01
H18 1.28 1.65 -2.08 0.00 0.00 -0.01
H19 0.30 3.62 -0.29 -0.02 -0.04 -0.01
H20 1.14 2.83 1.06 0.00 0.00 0.00
H21 -0.61 3.18 1.16 -0.01 0.01 0.01

**C=C[C@H]1C[C@@H]1NC(C)=O**

Energy above the relaxed shape: 4.08 eV

atom x y z Fx Fy Fz
C1 3.25 1.16 -0.53 1.54 -2.73 1.97
C2 2.51 0.42 0.27 -6.75 7.75 -5.50
C3 0.90 0.76 0.27 4.34 2.15 2.56
C4 0.36 1.53 -0.90 -4.80 1.35 2.50
C5 0.07 0.07 -0.59 -3.96 -1.34 -3.25
N6 -1.35 -0.28 -0.19 4.10 3.34 -2.77
C7 -1.43 -1.25 0.65 -7.30 -1.16 1.04
C8 -2.96 -1.74 0.99 2.12 6.45 -13.08
O9 -0.53 -1.79 1.13 5.06 -2.86 2.65
H10 3.01 1.84 -1.28 -0.68 1.04 -0.59
H11 4.25 0.82 -0.38 1.32 0.49 -0.75
H12 2.60 -0.29 0.88 2.29 -6.03 5.11
H13 0.47 1.10 1.23 0.46 -0.47 -0.46
H14 0.80 1.93 -1.73 1.74 0.04 -1.88
H15 -0.60 2.26 -0.71 2.40 -1.89 0.05
H16 0.49 -0.58 -1.34 0.01 -0.42 0.36
H17 -2.08 0.09 -0.72 -0.94 0.26 -0.37
H18 -2.95 -1.95 1.85 -0.55 -2.86 11.83
H19 -2.97 -2.54 0.30 -0.87 -1.01 -0.44
H20 -3.59 -0.82 0.63 0.46 -2.09 1.01

**C#CBC[S@](C)=O**

Energy above the relaxed shape: 3.18 eV

atom x y z Fx Fy Fz
C1 -1.59 1.62 -1.78 0.01 1.42 -1.59
C2 -1.45 0.57 -1.26 0.15 -3.42 5.27
B3 -1.51 -0.23 0.10 -0.67 -4.18 -1.52
C4 -0.34 -0.51 1.22 -2.73 3.37 -1.26
S5 1.11 0.73 1.05 -1.36 -3.99 -1.31
C6 1.89 -0.32 -0.24 -3.84 -0.95 -3.29
O7 1.89 0.39 2.21 1.72 0.81 2.57
H8 -1.59 2.13 -2.66 -0.31 2.23 -1.85
H9 -2.58 -1.32 0.06 2.11 2.73 0.39
H10 -0.92 -0.09 2.08 0.65 -0.33 0.08
H11 -0.25 -1.59 1.39 0.81 0.16 -0.09
H12 2.72 0.24 -0.65 0.41 -0.64 0.22
H13 0.99 -0.24 -1.14 2.49 -0.08 2.13
H14 1.90 -1.50 -0.08 0.55 2.88 0.27

**COC(=O)CC(=C=O)CCO**

Energy above the relaxed shape: 0.39 eV

atom x y z Fx Fy Fz
C1 -0.30 3.03 1.41 -1.58 3.28 -1.77
O2 -0.99 1.84 1.21 -0.30 -1.18 0.61
C3 -0.50 1.05 0.25 -1.46 -0.04 0.03
O4 0.39 1.37 -0.47 1.30 0.19 -0.68
C5 -1.35 -0.21 0.13 0.24 0.53 -2.28
C6 -0.72 -1.24 -0.82 0.00 0.25 1.63
C7 -1.05 -1.27 -2.08 -1.09 0.22 -0.87
O8 -1.47 -1.31 -3.17 0.45 -0.03 0.19
C9 0.34 -2.17 -0.31 -0.53 -0.30 0.45
C10 1.62 -1.45 0.06 1.42 -0.31 0.43
O11 2.25 -0.79 -1.01 -0.01 -0.88 0.35
H12 0.73 2.93 1.61 1.11 -0.47 0.39
H13 -0.39 3.67 0.44 0.29 -0.95 1.57
H14 -0.83 3.61 2.20 0.47 -0.67 -0.39
H15 -1.48 -0.56 1.11 -0.32 -0.91 1.23
H16 -2.34 0.11 -0.26 0.58 -0.13 0.36
H17 0.57 -2.91 -1.08 0.10 -0.10 0.00
H18 -0.04 -2.74 0.58 0.33 0.51 -0.72
H19 2.36 -2.19 0.36 -0.14 -0.15 0.18
H20 1.51 -0.79 0.93 -0.29 -0.03 -0.26
H21 1.72 -0.02 -1.16 -0.58 1.17 -0.44